Reaction enthalpies from bond strengths, computed (gas phase, 298.15 K, bond dissociation enthalpies in kJ/mol, machine-learned potential, ±2 kJ/mol)

CCCS(=O)(=O)NCC=O + hydrogen fluoride, F → CCCS(=O)(=O)NCF + formaldehyde, C=O; broken C-C in CCCS(=O)(=O)NCC=O 328.0, F-H in hydrogen fluoride, F 570.3; formed C-F in CCCS(=O)(=O)NCF 472.1, C-H in formaldehyde, C=O 368.5; ΔH 898.3 - 840.6 = 57.7 kJ/mol

CC(C)(C)c1ccc2ccc(C#N)nc2c1 + hydrogen fluoride, F → fluoromethane, CF + CC(C)c1ccc2ccc(C#N)nc2c1; broken C-C in CC(C)(C)c1ccc2ccc(C#N)nc2c1 314.6, F-H in hydrogen fluoride, F 570.3; formed C-F in fluoromethane, CF 461.5, C-H in CC(C)c1ccc2ccc(C#N)nc2c1 359.1; ΔH 884.9 - 820.6 = 64.3 kJ/mol